## Computed reaction thermochemistry (isolated molecules, 298.15 K, from a machine-learned potential, ±3 kJ/mol)

reaction: type, heat of reaction (kJ/mol), Gibbs energy of reaction (kJ/mol), log10 K
CCc1cscc1S + ClCl → Sc1cscc1CCCl + Cl: chlorination of a saturated carbon, -118.1, -117.2, 20.5
CCc1cscc1S + O[N+](=O)[O-] → CCc1csc([N+](=O)[O-])c1S + O: nitration of the aromatic ring with nitric acid, -119.1, -110.1, 19.3
CCc1cscc1S + ClCl → CCc1csc(Cl)c1S + Cl: chlorination of the aromatic ring, -111.2, -108.6, 19.0
CCc1cscc1S + ClCl → CCc1c(S)csc1Cl + Cl: chlorination of the aromatic ring, -110.3, -108.4, 19.0
CCc1cscc1S + ClCl → CC(Cl)c1cscc1S + Cl: chlorination of a saturated carbon, -130.0, -125.0, 21.9
CCc1cscc1S + C → CC + Cc1cscc1S: exchange of groups with methane, 11.6, 7.4, -1.3
CCc1cscc1S + O[N+](=O)[O-] → CCc1c(S)csc1[N+](=O)[O-] + O: nitration of the aromatic ring with nitric acid, -111.0, -103.8, 18.2
C1=CCC(C2CO2)CC1 + BrBr → BrC1CCC(C2CO2)CC1Br: addition of bromine to the C=C bond, -122.8, -74.2, 13.0
C1=CCC(C2CO2)CC1 + Cl → ClC1CCC(C2CO2)CC1: addition of hydrogen chloride to the C=C bond, -68.2, -22.2, 3.9
C1=CCC(C2CO2)CC1 + ClCl → ClC1C=CCC(C2CO2)C1 + Cl: chlorination of a saturated carbon, -130.2, -128.0, 22.4
C1=CCC(C2CO2)CC1 + O → OCC(O)C1CC=CCC1: opening of the epoxide with water, -88.6, -43.8, 7.7
C1=CCC(C2CO2)CC1 + [H][H] → C1CCC(C2CO2)CC1: hydrogenation of the C=C bond, -118.0, -80.0, 14.0
C1=CCC(C2CO2)CC1 + O → OC1CCCC(C2CO2)C1: addition of water to the C=C bond, -44.1, 3.9, -0.7
C1=CCC(C2CO2)CC1 + Cl → ClC1CCCC(C2CO2)C1: addition of hydrogen chloride to the C=C bond, -67.5, -21.5, 3.8
C1=CCC(C2CO2)CC1 + O → OC1CCC(C2CO2)CC1: addition of water to the C=C bond, -44.1, 3.9, -0.7
CCCN(C=O)CCN + OO → CCCN(CCN)C(=O)O + O: oxidation of the C(=O)-H group with hydrogen peroxide, -343.0, -337.2, 59.1
CCCN(C=O)CCN + ClCl → NCCN(C=O)CCCCl + Cl: chlorination of a saturated carbon, -120.4, -117.0, 20.5
CCCN(C=O)CCN + ClCl → CC(Cl)CN(C=O)CCN + Cl: chlorination of a saturated carbon, -131.0, -128.3, 22.5
CCCN(C=O)CCN + C → CCCN(C)C=O + CCN: exchange of groups with methane, 21.4, 11.2, -2.0
CCCN(C=O)CCN + O → CCCNCCN + O=CO: hydrolysis of the C(=O)-N bond, 39.6, 32.2, -5.6
CS(=O)(=O)C1=NOCC1 + ClCl → CS(=O)(=O)C1=NOCC1Cl + Cl: chlorination of a saturated carbon, -104.2, -100.2, 17.5
CS(=O)(=O)C1=NOCC1 + [H][H] → CS(=O)(=O)C1CCON1: hydrogenation of the C=N bond, -70.5, -30.8, 5.4
CS(=O)(=O)C1=NOCC1 + ClCl → O=S(=O)(CCl)C1=NOCC1 + Cl: chlorination of a saturated carbon, -88.5, -85.7, 15.0
N#CC1CCOCO1 + C → C#N + CC1CCOCO1: exchange of groups with methane, 14.0, 12.6, -2.2
N#CC1CCOCO1 + ClCl → N#CC1CCOC(Cl)O1 + Cl: chlorination of a saturated carbon, -127.5, -124.9, 21.9
N#CC1CCOCO1 + O → NC(=O)C1CCOCO1: addition of water to the C≡N bond, -96.0, -49.2, 8.6
N#CC1CCOCO1 + ClCl → N#CC1CC(Cl)OCO1 + Cl: chlorination of a saturated carbon, -125.7, -122.9, 21.5
C=CCCC(C)C(N)=O + Cl → CC(CCCCCl)C(N)=O: addition of hydrogen chloride to the C=C bond, -58.7, -15.8, 2.8
C=CCCC(C)C(N)=O + Br → CC(Br)CCC(C)C(N)=O: addition of hydrogen bromide to the C=C bond, -80.5, -33.7, 5.9
C=CCCC(C)C(N)=O + ClCl → C=CCCC(CCl)C(N)=O + Cl: chlorination of a saturated carbon, -110.7, -111.2, 19.5
C=CCCC(C)C(N)=O + O → C=CCCC(C)C(=O)O + N: hydrolysis of the C(=O)-N bond, 6.6, 6.4, -1.1
C=CCCC(C)C(N)=O + O → CC(CCCCO)C(N)=O: addition of water to the C=C bond, -27.8, 14.4, -2.5
C=CCCC(C)C(N)=O + Br → CC(CCCCBr)C(N)=O: addition of hydrogen bromide to the C=C bond, -69.0, -26.4, 4.6
C=CCCC(C)C(N)=O + Cl → CC(Cl)CCC(C)C(N)=O: addition of hydrogen chloride to the C=C bond, -73.5, -30.4, 5.3
C=CCCC(C)C(N)=O + [H][H] → CCCCC(C)C(N)=O: hydrogenation of the C=C bond, -122.3, -90.3, 15.8